Calculated deprotonation enthalpies (gas phase, 298.15 K, ±0.4 kcal/mol)

**CSC1CCC1=O**

ion formed	atom	deprotonation enthalpy (kcal/mol)
CS[C-]1CCC1=O	C	354.3
CSC1C[CH-]C1=O	C	357.9

**O=C(O)OCCF**

ion formed	atom	deprotonation enthalpy (kcal/mol)
O=C([O-])OCCF	O	334.3

**CC(O)CCC(N)=O**

ion formed	atom	deprotonation enthalpy (kcal/mol)
CC(O)CCC([NH-])=O	N	349.7
CC([O-])CCC(N)=O	O	354.9
CC(O)C[CH-]C(N)=O	C	363.8

**N#CCC1COOO1**

ion formed	atom	deprotonation enthalpy (kcal/mol)
N#C[CH-]C1COOO1	C	351.2

**CCC=CCN**

ion formed	atom	deprotonation enthalpy (kcal/mol)
CCC=CC[NH-]	N	394.7

**NCCOC(=O)CCF**

ion formed	atom	deprotonation enthalpy (kcal/mol)
NCCOC(=O)[CH-]CF	C	357.3
[NH-]CCOC(=O)CCF	N	388.8